## Vibrations (calculated, isolated molecules, harmonic)

### C=C(C)[C@@H]1CC[C@@H]1[C@@H]1CO1, C9H14O

Vibrational wavenumbers, cm⁻¹: 58, 81, 114, 143, 175, 207, 241, 328, 332, 392, 457, 495, 584, 630, 732, 772, 813, 858, 904, 912, 923, 934, 954, 974, 981, 1010, 1037, 1062, 1082, 1095, 1120, 1157, 1165, 1179, 1214, 1244, 1260, 1269, 1274, 1277, 1291, 1323, 1394, 1415, 1448, 1469, 1488, 1489, 1500, 1508, 1534, 1702, 3028, 3031, 3068, 3070, 3082, 3089, 3105, 3121, 3127, 3128, 3136, 3148, 3199, 3235
Zero-point energy: 553.7 kJ/mol
Entropy at 298.15 K (vibrations below 60 cm^-1 counted as 60): 415.8 J/(mol K)
Rotational constants (GHz): 1.738, 1.135, 0.828

### C=C(C)[C@@H]1CC[C@@H]1[C@H]1CO1, C9H14O

Vibrational wavenumbers, cm⁻¹: 61, 97, 115, 152, 184, 203, 244, 321, 330, 393, 459, 491, 592, 634, 732, 773, 805, 856, 900, 909, 921, 938, 954, 976, 992, 1005, 1040, 1061, 1085, 1094, 1116, 1155, 1161, 1179, 1222, 1249, 1253, 1268, 1271, 1279, 1292, 1321, 1394, 1419, 1449, 1467, 1487, 1490, 1505, 1507, 1534, 1702, 3028, 3032, 3064, 3070, 3083, 3097, 3109, 3117, 3125, 3128, 3134, 3147, 3204, 3233
Zero-point energy: 553.9 kJ/mol
Entropy at 298.15 K (vibrations below 60 cm^-1 counted as 60): 413.1 J/(mol K)
Rotational constants (GHz): 1.676, 1.222, 0.850

### C=C(C)[C@@H]1CC[C@H]1[C@@H]1CO1, C9H14O

Vibrational wavenumbers, cm⁻¹: 61, 85, 114, 154, 178, 194, 230, 300, 344, 447, 466, 538, 572, 622, 716, 756, 805, 841, 897, 908, 924, 935, 957, 972, 1004, 1036, 1044, 1070, 1083, 1099, 1126, 1141, 1168, 1177, 1220, 1236, 1255, 1266, 1274, 1285, 1294, 1358, 1407, 1421, 1442, 1450, 1487, 1489, 1500, 1509, 1534, 1701, 3028, 3030, 3055, 3060, 3069, 3088, 3110, 3119, 3122, 3126, 3134, 3145, 3206, 3231
Zero-point energy: 554.0 kJ/mol
Entropy at 298.15 K (vibrations below 60 cm^-1 counted as 60): 414.8 J/(mol K)
Rotational constants (GHz): 1.893, 1.053, 0.819

### C=C(C)[C@@H]1CC[C@H]1[C@H]1CO1, C9H14O

Vibrational wavenumbers, cm⁻¹: 57, 75, 108, 154, 184, 206, 230, 287, 332, 423, 509, 539, 569, 613, 718, 760, 799, 842, 897, 906, 923, 936, 956, 978, 1005, 1026, 1040, 1072, 1080, 1097, 1126, 1151, 1169, 1177, 1220, 1237, 1254, 1265, 1273, 1285, 1291, 1370, 1402, 1418, 1442, 1451, 1486, 1489, 1501, 1509, 1532, 1703, 3027, 3029, 3058, 3061, 3068, 3088, 3110, 3119, 3123, 3126, 3134, 3146, 3204, 3231
Zero-point energy: 553.8 kJ/mol
Entropy at 298.15 K (vibrations below 60 cm^-1 counted as 60): 416.5 J/(mol K)
Rotational constants (GHz): 2.404, 0.848, 0.735

### NCc1cnc(/N=C/c2nc[nH]n2)nc1, C8H9N7

Vibrational wavenumbers, cm⁻¹: 32, 38, 54, 66, 115, 134, 205, 217, 250, 313, 336, 386, 415, 450, 527, 552, 560, 612, 663, 681, 752, 770, 812, 841, 858, 876, 907, 960, 994, 998, 1001, 1002, 1006, 1051, 1077, 1113, 1166, 1178, 1216, 1257, 1286, 1303, 1309, 1313, 1345, 1386, 1413, 1438, 1458, 1476, 1503, 1519, 1539, 1598, 1638, 1661, 1705, 2995, 3066, 3100, 3155, 3181, 3270, 3505, 3595, 3674
Zero-point energy: 483.7 kJ/mol
Entropy at 298.15 K (vibrations below 60 cm^-1 counted as 60): 478.1 J/(mol K)
Rotational constants (GHz): 2.647, 0.215, 0.203

### C#CCNC(=O)NCCC, C7H12N2O

Vibrational wavenumbers, cm⁻¹: 30, 49, 74, 100, 121, 151, 214, 251, 279, 316, 332, 382, 440, 480, 502, 579, 642, 675, 732, 770, 785, 883, 893, 959, 1001, 1009, 1044, 1100, 1119, 1171, 1193, 1238, 1266, 1294, 1319, 1376, 1388, 1404, 1422, 1482, 1494, 1502, 1509, 1512, 1517, 1563, 1760, 2184, 3031, 3040, 3044, 3055, 3087, 3108, 3108, 3117, 3126, 3464, 3616, 3633
Zero-point energy: 490.1 kJ/mol
Entropy at 298.15 K (vibrations below 60 cm^-1 counted as 60): 449.1 J/(mol K)
Rotational constants (GHz): 3.269, 0.530, 0.497